Calculated forces (±0.014 nN), one bond to hydrogen stretched or pressed. Atoms in the order of the SMILES, hydrogens last

molecule	bond	relaxed length (pm)	length (pm)	force on H, away from its neighbour (nN)	energy above the relaxed shape (zJ)
CC(C)(C)COCC(N)=O	C1–H11	109.1	119.9	-4.218	25